Bond dissociation enthalpy by substituent (computed, gas phase, 298.15 K, machine-learned potential, ±2 kJ/mol)

substituent	molecule	product	bond dissociation enthalpy (kJ/mol)
vinyl	C=CCCCCCCC	C=C[CH]CCCCCC + [H]	358.0
phenyl	CCCCCCCc1ccccc1	CCCCCC[CH]c1ccccc1 + [H]	369.0
formyl	CCCCCCCC=O	CCCCCC[CH]C=O + [H]	378.5
acetyl	CCCCCCCC(C)=O	CCCCCC[CH]C(C)=O + [H]	383.4
cyano	CCCCCCCC#N	CCCCCC[CH]C#N + [H]	386.8
methylthio	CCCCCCCSC	CCCCCC[CH]SC + [H]	387.3
amino	CCCCCCCN	CCCCCC[CH]N + [H]	387.4
acetamido	CCCCCCCNC(C)=O	CCCCCC[CH]NC(C)=O + [H]	390.4
carbamoyl	CCCCCCCC(N)=O	CCCCCC[CH]C(N)=O + [H]	391.6
mercapto	CCCCCCCS	CCCCCC[CH]S + [H]	391.8
methoxycarbonyl	CCCCCCCC(=O)OC	CCCCCC[CH]C(=O)OC + [H]	393.2
methoxy	CCCCCCCOC	CCCCCC[CH]OC + [H]	398.0
hydroxy	CCCCCCCO	CCCCCC[CH]O + [H]	400.1
nitro	CCCCCCC[N+](=O)[O-]	CCCCCC[CH][N+](=O)[O-] + [H]	403.7
cyclopropyl	CCCCCCCC1CC1	CCCCCC[CH]C1CC1 + [H]	404.4
chloro	CCCCCCCCl	CCCCCC[CH]Cl + [H]	407.9
aminomethyl	CCCCCCCCN	CCCCCC[CH]CN + [H]	413.2
benzyl	CCCCCCCCc1ccccc1	CCCCCC[CH]Cc1ccccc1 + [H]	413.9
H	CCCCCCC	[CH2]CCCCCC + [H]	424.8
trifluoromethyl	CCCCCCCC(F)(F)F	CCCCCC[CH]C(F)(F)F + [H]	425.6